# Computed enthalpies of isomers (isolated molecules, 298.15 K, ±1.1 kJ/mol)

## C9H13N3O3S2

isomer: ΔH relative to the lowest isomer listed (kJ/mol)
O=S(=O)(c1nnno1)[C@H]1CCC[C@H]2CSC[C@@H]21: 0.0
O=S(=O)(c1nnno1)[C@H]1CCC[C@H]2CSC[C@H]21: 1.0
O=S(=O)(c1nnno1)[C@H]1CCC[C@@H]2CSC[C@@H]21: 3.6
O=S(=O)(c1nnno1)[C@H]1CCC[C@@H]2CSC[C@H]21: 8.7

## C11H15OP

CP(C)[C@H](c1ccccc1)[C@H]1CO1: 0.0
CP(C)[C@H](c1ccccc1)[C@@H]1CO1: 2.7

## C16H23N5O2S

O=C(C[C@]12CC[C@H](C[C@@H]3NCCS3)N[C@H]1OCN2)c1ccnnc1: 0.0
O=C(C[C@]12CC[C@@H](C[C@H]3NCCS3)N[C@H]1OCN2)c1ccnnc1: 7.5
O=C(C[C@]12CC[C@H](C[C@H]3NCCS3)N[C@H]1OCN2)c1ccnnc1: 8.5
O=C(C[C@]12CC[C@@H](C[C@H]3NCCS3)N[C@@H]1OCN2)c1ccnnc1: 45.4